Reaction enthalpies from bond strengths (computed, isolated molecules, 298.15 K, bond dissociation enthalpies in kJ/mol, machine-learned potential, ±2 kJ/mol):

CCC(O)CN(C)C + N → CCC(N)O + CN(C)C: ΔH 30 kJ/mol
  broken: C-C in CCC(O)CN(C)C 340, N-H in N 449
  formed: C-N in CCC(N)O 372, C-H in CN(C)C 387

N=CC(=O)O + OO → N=CO + O=C(O)O: ΔH -336 kJ/mol
  broken: C-C in N=CC(=O)O 372, O-O in OO 210
  formed: C-O in N=CO 453, C-O in O=C(O)O 465

O=C1CCCC1CO + ClCl → O=C1CCC(Cl)C1CO + Cl: ΔH -126 kJ/mol
  broken: C-H in O=C1CCCC1CO 414, Cl-Cl in ClCl 242
  formed: C-Cl in O=C1CCC(Cl)C1CO 351, H-Cl in Cl 431

O=C1NC(=O)C(CO)N1 + Cl → O=C1NC(=O)C(Cl)N1 + CO: ΔH 61 kJ/mol
  broken: C-C in O=C1NC(=O)C(CO)N1 311, Cl-H in Cl 431
  formed: C-Cl in O=C1NC(=O)C(Cl)N1 279, C-H in CO 402

FC=CCC1CC1 + O → OC(=CF)CC1CC1 + [H][H]: ΔH 64 kJ/mol
  broken: C-H in FC=CCC1CC1 467, O-H in O 496
  formed: C-O in OC(=CF)CC1CC1 464, H-H in [H][H] 435

CCC1OC1C(=O)OC + C → CCC1OC1C(C)=O + CO: ΔH 56 kJ/mol
  broken: C-O in CCC1OC1C(=O)OC 419, C-H in C 438
  formed: C-C in CCC1OC1C(C)=O 363, O-H in CO 438